Effects of one substituent (calculated, gas phase, 298.15 K, ±2 kJ/mol):

Deprotonation enthalpy

substituent,molecule,product,deprotonation enthalpy (kJ/mol)
nitro,NC(=O)CSC[N+](=O)[O-],NC(=O)CS[CH-][N+](=O)[O-],1388.4
acetyl,CC(=O)CSCC(N)=O,CC(=O)[CH-]SCC(N)=O,1416.6
cyano,N#CCSCC(N)=O,N#C[CH-]SCC(N)=O,1443.0
methylsulfonyl,CS(=O)(=O)CSCC(N)=O,CS(=O)(=O)[CH-]SCC(N)=O,1438.1
formyl,NC(=O)CSCC=O,NC(=O)CS[CH-]C=O,1410.3

substituent,molecule,product,deprotonation enthalpy (kJ/mol)
carboxy,CC(CCl)CC(=O)O,CC([CH-]C(=O)O)CCl,1503.6
cyano,CC(CCl)CC#N,CC([CH-]C#N)CCl,1525.4
carbamoyl,CC(CCl)CC(N)=O,CC([CH-]C(N)=O)CCl,1528.5
nitro,CC(CCl)C[N+](=O)[O-],CC([CH-][N+](=O)[O-])CCl,1453.6
methylsulfonyl,CC(CCl)CS(C)(=O)=O,CC([CH-]S(C)(=O)=O)CCl,1501.9

Hydrolysis of the C(=O)-O bond with O

substituent,molecule,product,reaction enthalpy (kJ/mol)
bromo,CC(=O)OC(Br)CO,CC(=O)O + OCC(O)Br,-7.1
hydroxymethyl,CC(=O)OC(CO)CO,CC(=O)O + OCC(O)CO,5.5
H,CC(=O)OCCO,CC(=O)O + OCCO,15.1
trifluoromethoxy,CC(=O)OC(CO)OC(F)(F)F,CC(=O)O + OCC(O)OC(F)(F)F,-5.8
methyl,CC(=O)OC(C)CO,CC(=O)O + CC(O)CO,13.0